Conformers of COC(CCO)(CP(C)C)OC (calculated, gas phase, atoms numbered as in the SMILES, hydrogens last, machine-learned potential, ±0.1 kcal/mol):

| conformer | shape | relative energy (kcal/mol) |
| --- | --- | --- |
| 1 | C1-O2-C3-C4 -174°; O2-C3-C4-C5 -173°; C3-C4-C5-O6 -63°; C4-C5-O6-H20 82°; O2-C3-C7-P8 -159° | 0.00 |
| 2 | C1-O2-C3-C4 -66°; O2-C3-C4-C5 -58°; C3-C4-C5-O6 64°; C4-C5-O6-H20 -51°; O2-C3-C7-P8 -172°; hydrogen bond O6-H···O2 2.04 Å | 0.76 |
| 3 | C1-O2-C3-C4 -180°; O2-C3-C4-C5 61°; C3-C4-C5-O6 75°; C4-C5-O6-H20 177°; O2-C3-C7-P8 180° | 1.81 |
| 4 | C1-O2-C3-C4 -177°; O2-C3-C4-C5 -167°; C3-C4-C5-O6 -174°; C4-C5-O6-H20 -60°; O2-C3-C7-P8 91° | 3.47 |
| 5 | C1-O2-C3-C4 -164°; O2-C3-C4-C5 -172°; C3-C4-C5-O6 -59°; C4-C5-O6-H20 10°; O2-C3-C7-P8 61°; hydrogen bond O6-H···O11 1.96 Å | 4.05 |